**Computed bond dissociation enthalpies (isolated molecules, 298.15 K, some bonds left out, ±0.5 kcal/mol)**

CC(=O)OC1CCN(C)CC1:

bond	radicals formed	bond dissociation enthalpy (kcal/mol)
C-H	CC(=O)OC1[CH]CN(C)CC1 + hydrogen atom ([H])	101.2
C-O	acetyl radical (C[C]=O) + CN1CCC([O])CC1	100.8
C-H	CC(=O)O[C]1CCN(C)CC1 + hydrogen atom ([H])	99.6
C-H	[CH2]C(=O)OC1CCN(C)CC1 + hydrogen atom ([H])	98.5
C-H	[CH2]N1CCC(OC(C)=O)CC1 + hydrogen atom ([H])	93.9
C-C	methyl radical ([CH3]) + CN1CCC(O[C]=O)CC1	93.8
C-H	CC(=O)OC1C[CH]N(C)CC1 + hydrogen atom ([H])	92.1
C-O	CC([O])=O + CN1CC[CH]CC1	90.9
C-N	CC(=O)OC1CC[N]CC1 + methyl radical ([CH3])	80.9

CC(=O)OC1CCN(C2CC2)CC1:

bond	radicals formed	bond dissociation enthalpy (kcal/mol)
C-H	CC(=O)OC1CCN(C2[CH]C2)CC1 + hydrogen atom ([H])	109.6
C-H	CC(=O)OC1[CH]CN(C2CC2)CC1 + hydrogen atom ([H])	100.9
C-O	acetyl radical (C[C]=O) + [O]C1CCN(C2CC2)CC1	100.6
C-H	CC(=O)OC1CCN([C]2CC2)CC1 + hydrogen atom ([H])	99.4
C-H	CC(=O)O[C]1CCN(C2CC2)CC1 + hydrogen atom ([H])	99.4
C-H	[CH2]C(=O)OC1CCN(C2CC2)CC1 + hydrogen atom ([H])	98.2
C-C	methyl radical ([CH3]) + O=[C]OC1CCN(C2CC2)CC1	93.5
C-H	CC(=O)OC1C[CH]N(C2CC2)CC1 + hydrogen atom ([H])	92.5
C-N	CC(=O)OC1CC[N]CC1 + [CH]1CC1	92.0
C-O	CC([O])=O + [CH]1CCN(C2CC2)CC1	90.7

CC(=O)OC1CCN(CN)CC1:

bond	radicals formed	bond dissociation enthalpy (kcal/mol)
C-H	CC(=O)OC1[CH]CN(CN)CC1 + hydrogen atom ([H])	99.6
N-H	CC(=O)OC1CCN(C[NH])CC1 + hydrogen atom ([H])	98.4
C-O	acetyl radical (C[C]=O) + NCN1CCC([O])CC1	98.2
C-H	CC(=O)O[C]1CCN(CN)CC1 + hydrogen atom ([H])	97.1
C-H	[CH2]C(=O)OC1CCN(CN)CC1 + hydrogen atom ([H])	95.8
C-H	CC(=O)OC1CCN([CH]N)CC1 + hydrogen atom ([H])	92.1
C-C	methyl radical ([CH3]) + NCN1CCC(O[C]=O)CC1	91.2
C-O	CC([O])=O + NCN1CC[CH]CC1	88.2
C-N	[CH2]N1CCC(OC(C)=O)CC1 + amino radical ([NH2])	78.9
C-N	CC(=O)OC1CC[N]CC1 + [CH2]N	74.4

CC(=O)OC1CCN(CO)CC1:

bond	radicals formed	bond dissociation enthalpy (kcal/mol)
O-H	CC(=O)OC1CCN(C[O])CC1 + hydrogen atom ([H])	103.9
C-H	CC(=O)OC1[CH]CN(CO)CC1 + hydrogen atom ([H])	98.6
C-O	acetyl radical (C[C]=O) + [O]C1CCN(CO)CC1	98.2
C-H	CC(=O)O[C]1CCN(CO)CC1 + hydrogen atom ([H])	98.1
C-H	[CH2]C(=O)OC1CCN(CO)CC1 + hydrogen atom ([H])	95.8
C-H	CC(=O)OC1CCN([CH]O)CC1 + hydrogen atom ([H])	94.2
C-C	methyl radical ([CH3]) + O=[C]OC1CCN(CO)CC1	91.2
C-O	[CH2]N1CCC(OC(C)=O)CC1 + hydroxyl radical ([OH])	88.8
C-O	CC([O])=O + OCN1CC[CH]CC1	88.1
C-N	CC(=O)OC1CC[N]CC1 + [CH2]O	80.0